Electron affinities of radicals (computed, gas phase, 298.15 K, machine-learned potential, ±2 kJ/mol)

{"radical": "NC(O)[CH]C(=O)O", "anion": "NC(O)[CH-]C(=O)O", "electron_affinity_kj_per_mol": 219}
{"radical": "NC(O)CC([O])=O", "anion": "NC(O)CC(=O)[O-]", "electron_affinity_kj_per_mol": 382}
{"radical": "[O]N=Cc1ccc(Br)cc1", "anion": "[O-]N=Cc1ccc(Br)cc1", "electron_affinity_kj_per_mol": 203}
{"radical": "CC([O])C(O)c1ccccc1", "anion": "CC([O-])C(O)c1ccccc1", "electron_affinity_kj_per_mol": 266}
{"radical": "CC(O)C([O])c1ccccc1", "anion": "CC(O)C([O-])c1ccccc1", "electron_affinity_kj_per_mol": 267}
{"radical": "[O]Cc1cscc1Br", "anion": "[O-]Cc1cscc1Br", "electron_affinity_kj_per_mol": 225}
{"radical": "COC1(CCC2CCCC2)SCOC1C[O]", "anion": "COC1(CCC2CCCC2)SCOC1C[O-]", "electron_affinity_kj_per_mol": 224}
{"radical": "[NH]C=CC=Cc1ccc(F)cc1", "anion": "[NH-]C=CC=Cc1ccc(F)cc1", "electron_affinity_kj_per_mol": 176}
{"radical": "O=C[CH]C=Cc1cccc(Cc2ccccc2)c1", "anion": "O=C[CH-]C=Cc1cccc(Cc2ccccc2)c1", "electron_affinity_kj_per_mol": 205}